Enthalpies of homolysis (calculated, isolated molecules, 298.15 K, from a machine-learned potential, ±3 kJ/mol)

**COP(=O)(CC(=O)NCOC(C)=O)OC**

| bond | radicals formed | enthalpy of homolysis (kJ/mol) |
| --- | --- | --- |
| C-O | [CH3] + COP([O])(=O)CC(=O)NCOC(C)=O | 397.3 |
| O-P | C[O] + CO[P](=O)CC(=O)NCOC(C)=O | 476.9 |
| C-P | CO[P](=O)OC + [CH2]C(=O)NCOC(C)=O | 378.6 |
| C-C | [CH2]P(=O)(OC)OC + CC(=O)OCN[C]=O | 381.6 |
| C-N | COP(=O)(C[C]=O)OC + CC(=O)OC[NH] | 431.7 |
| C-N | COP(=O)(CC([NH])=O)OC + [CH2]OC(C)=O | 423.2 |
| C-O | [CH2]NC(=O)CP(=O)(OC)OC + CC([O])=O | 356.2 |
| C-O | COP(=O)(CC(=O)NC[O])OC + C[C]=O | 428.2 |
| C-C | COP(=O)(CC(=O)NCO[C]=O)OC + [CH3] | 399.6 |
| C-H | [CH2]OP(=O)(CC(=O)NCOC(C)=O)OC + [H] | 420.6 |
| C-H | COP(=O)([CH]C(=O)NCOC(C)=O)OC + [H] | 419.2 |
| N-H | COP(=O)(CC(=O)[N]COC(C)=O)OC + [H] | 473.0 |
| C-H | COP(=O)(CC(=O)N[CH]OC(C)=O)OC + [H] | 414.3 |
| C-H | [CH2]C(=O)OCNC(=O)CP(=O)(OC)OC + [H] | 413.6 |

**COP(=O)(CC(=O)NCS(C)(=O)=O)OC**

| bond | radicals formed | enthalpy of homolysis (kJ/mol) |
| --- | --- | --- |
| C-O | [CH3] + COP([O])(=O)CC(=O)NCS(C)(=O)=O | 388.4 |
| O-P | C[O] + CO[P](=O)CC(=O)NCS(C)(=O)=O | 463.8 |
| C-P | CO[P](=O)OC + [CH2]C(=O)NCS(C)(=O)=O | 376.9 |
| C-C | [CH2]P(=O)(OC)OC + CS(=O)(=O)CN[C]=O | 385.3 |
| C-N | COP(=O)(C[C]=O)OC + CS(=O)(=O)C[NH] | 427.3 |
| C-N | COP(=O)(CC([NH])=O)OC + [CH2]S(C)(=O)=O | 422.3 |
| C-S | [CH2]NC(=O)CP(=O)(OC)OC + C[S](=O)=O | 270.9 |
| C-S | COP(=O)(CC(=O)NC[S](=O)=O)OC + [CH3] | 300.1 |
| C-H | [CH2]OP(=O)(CC(=O)NCS(C)(=O)=O)OC + [H] | 421.8 |
| C-H | COP(=O)([CH]C(=O)NCS(C)(=O)=O)OC + [H] | 408.7 |
| N-H | COP(=O)(CC(=O)[N]CS(C)(=O)=O)OC + [H] | 468.6 |
| C-H | COP(=O)(CC(=O)N[CH]S(C)(=O)=O)OC + [H] | 395.2 |
| C-H | [CH2]S(=O)(=O)CNC(=O)CP(=O)(OC)OC + [H] | 439.5 |

**COP(=O)(OC)OCC(=O)NCBr**

| bond | radicals formed | enthalpy of homolysis (kJ/mol) |
| --- | --- | --- |
| C-O | [CH3] + COP([O])(=O)OCC(=O)NCBr | 396.0 |
| O-P | C[O] + CO[P](=O)OCC(=O)NCBr | 484.4 |
| O-P | CO[P](=O)OC + [O]CC(=O)NCBr | 479.3 |
| C-O | COP([O])(=O)OC + [CH2]C(=O)NCBr | 377.1 |
| C-C | [CH2]OP(=O)(OC)OC + O=[C]NCBr | 383.8 |
| C-N | COP(=O)(OC)OC[C]=O + [NH]CBr | 423.0 |
| C-N | COP(=O)(OC)OCC([NH])=O + [CH2]Br | 417.3 |
| C-Br | [CH2]NC(=O)COP(=O)(OC)OC + [Br] | 273.1 |
| C-H | [CH2]OP(=O)(OC)OCC(=O)NCBr + [H] | 423.5 |
| C-H | COP(=O)(OC)O[CH]C(=O)NCBr + [H] | 397.7 |
| N-H | COP(=O)(OC)OCC(=O)[N]CBr + [H] | 474.9 |
| C-H | COP(=O)(OC)OCC(=O)N[CH]Br + [H] | 402.8 |